Conformers of CP(C)C[P@H]OC(F)(F)F (computed, isolated molecules, atoms numbered as in the SMILES, hydrogens last, from a machine-learned potential, ±0.1 kcal/mol)

conformer	shape	energy above the lowest (kcal/mol)
1	C1-P2-C4-P5 -85°; P2-C4-P5-O6 51°; C4-P5-O6-C7 106°; P5-O6-C7-F8 -173°	0.00
2	C1-P2-C4-P5 178°; P2-C4-P5-O6 162°; C4-P5-O6-C7 117°; P5-O6-C7-F8 64°	0.24
3	C1-P2-C4-P5 -90°; P2-C4-P5-O6 157°; C4-P5-O6-C7 119°; P5-O6-C7-F8 -175°	0.51
4	C1-P2-C4-P5 -95°; P2-C4-P5-O6 157°; C4-P5-O6-C7 -80°; P5-O6-C7-F8 -65°	0.58
5	C1-P2-C4-P5 -69°; P2-C4-P5-O6 -74°; C4-P5-O6-C7 131°; P5-O6-C7-F8 -54°	1.02